# Calculated vibrations (isolated molecules, harmonic)

## C=C[C@H](OC/C=C/[S@@](C)=O)C(F)F, C8H12F2O2S

Vibrational wavenumbers, cm⁻¹: 36, 42, 53, 80, 107, 112, 142, 177, 192, 221, 231, 280, 308, 316, 358, 384, 431, 461, 497, 572, 598, 639, 673, 694, 770, 800, 929, 953, 957, 964, 977, 984, 1008, 1027, 1055, 1094, 1112, 1118, 1141, 1166, 1185, 1205, 1293, 1306, 1319, 1324, 1330, 1361, 1387, 1409, 1439, 1445, 1454, 1472, 1495, 1687, 1692, 3014, 3023, 3044, 3078, 3115, 3150, 3151, 3157, 3160, 3183, 3199, 3253
Zero-point energy: 508.4 kJ/mol
Entropy at 298.15 K (vibrations below 60 cm^-1 counted as 60): 510.0 J/(mol K)
Rotational constants (GHz): 1.189, 0.334, 0.284

## C=C[C@H](OC/C=C\[S@](C)=O)C(F)F, C8H12F2O2S

Vibrational wavenumbers, cm⁻¹: 12, 25, 46, 67, 80, 101, 133, 147, 212, 214, 229, 296, 299, 324, 328, 374, 462, 467, 479, 572, 617, 658, 674, 687, 697, 718, 947, 955, 960, 965, 977, 1010, 1020, 1025, 1047, 1081, 1118, 1122, 1132, 1170, 1188, 1224, 1264, 1299, 1319, 1328, 1344, 1364, 1388, 1416, 1445, 1447, 1454, 1472, 1507, 1677, 1693, 3003, 3016, 3045, 3111, 3112, 3152, 3155, 3156, 3160, 3173, 3183, 3251
Zero-point energy: 507.2 kJ/mol
Entropy at 298.15 K (vibrations below 60 cm^-1 counted as 60): 517.3 J/(mol K)
Rotational constants (GHz): 1.532, 0.266, 0.247

## C[Si](C)(C)[C@H](CC(F)F)N=O, C6H13F2NOSi

Vibrational wavenumbers, cm⁻¹: 24, 49, 72, 94, 107, 146, 154, 157, 170, 177, 191, 214, 220, 263, 326, 341, 413, 477, 561, 617, 652, 684, 706, 710, 753, 763, 786, 838, 866, 872, 884, 907, 1042, 1077, 1112, 1136, 1154, 1250, 1293, 1296, 1301, 1308, 1368, 1405, 1434, 1456, 1459, 1460, 1465, 1469, 1473, 1477, 1556, 3030, 3030, 3032, 3052, 3070, 3111, 3112, 3114, 3117, 3118, 3119, 3126, 3132
Zero-point energy: 492.6 kJ/mol
Entropy at 298.15 K (vibrations below 60 cm^-1 counted as 60): 508.6 J/(mol K)
Rotational constants (GHz): 1.373, 0.545, 0.493

## COC(=O)c1ccc(C=O)o1, C7H6O4

Vibrational wavenumbers, cm⁻¹: 64, 83, 104, 139, 159, 212, 224, 271, 320, 362, 445, 577, 613, 642, 763, 778, 813, 840, 914, 954, 989, 1006, 1029, 1034, 1172, 1186, 1226, 1243, 1260, 1338, 1385, 1435, 1477, 1497, 1507, 1564, 1624, 1748, 1783, 2977, 3069, 3152, 3188, 3272, 3284
Zero-point energy: 321.4 kJ/mol
Entropy at 298.15 K (vibrations below 60 cm^-1 counted as 60): 418.6 J/(mol K)
Rotational constants (GHz): 3.045, 0.587, 0.494

## C[C@H]1CCC[C@H]1c1ccccc1, C12H16

Vibrational wavenumbers, cm⁻¹: 55, 93, 108, 156, 219, 242, 255, 316, 345, 414, 438, 516, 546, 611, 627, 714, 718, 753, 768, 788, 859, 871, 892, 904, 934, 937, 984, 988, 1004, 1010, 1018, 1050, 1061, 1072, 1102, 1127, 1151, 1172, 1182, 1204, 1216, 1232, 1254, 1272, 1308, 1312, 1327, 1337, 1340, 1362, 1386, 1397, 1417, 1485, 1494, 1500, 1503, 1505, 1522, 1533, 1629, 1652, 3005, 3030, 3042, 3047, 3055, 3065, 3085, 3098, 3103, 3110, 3113, 3167, 3178, 3187, 3195, 3206
Zero-point energy: 657.2 kJ/mol
Entropy at 298.15 K (vibrations below 60 cm^-1 counted as 60): 421.9 J/(mol K)
Rotational constants (GHz): 1.693, 0.700, 0.611

## C[C@H]1CCC[C@@H]1c1ccccc1, C12H16

Vibrational wavenumbers, cm⁻¹: 33, 47, 88, 116, 204, 231, 235, 309, 369, 388, 412, 514, 544, 606, 627, 650, 712, 760, 776, 800, 858, 890, 900, 916, 928, 948, 981, 987, 1003, 1017, 1021, 1042, 1052, 1084, 1097, 1138, 1171, 1174, 1191, 1200, 1215, 1244, 1272, 1282, 1299, 1322, 1327, 1336, 1345, 1352, 1382, 1403, 1414, 1487, 1494, 1499, 1502, 1506, 1522, 1533, 1631, 1653, 2998, 3012, 3026, 3033, 3051, 3064, 3087, 3097, 3100, 3110, 3115, 3168, 3170, 3185, 3194, 3206
Zero-point energy: 655.9 kJ/mol
Entropy at 298.15 K (vibrations below 60 cm^-1 counted as 60): 432.5 J/(mol K)
Rotational constants (GHz): 1.970, 0.570, 0.531